**Calculated conformers of CC#CC(=O)CCC(=O)[S@@](C)=O (isolated molecules, atoms numbered as in the SMILES, hydrogens last, from a machine-learned potential, ±0.4 kJ/mol)**

| conformer | shape | ΔE (kJ/mol) |
| --- | --- | --- |
| 1 | C3-C4-C6-C7 -179°; C4-C6-C7-C8 -65°; C6-C7-C8-O9 -26°; C7-C8-S10-C11 -113° | 0.00 |
| 2 | C3-C4-C6-C7 -180°; C4-C6-C7-C8 -65°; C6-C7-C8-O9 -26°; C7-C8-S10-C11 -114° | 0.04 |
| 3 | C3-C4-C6-C7 -179°; C4-C6-C7-C8 67°; C6-C7-C8-O9 18°; C7-C8-S10-C11 -128° | 7.06 |
| 4 | C3-C4-C6-C7 177°; C4-C6-C7-C8 -179°; C6-C7-C8-O9 106°; C7-C8-S10-C11 -119° | 11.90 |
| 5 | C3-C4-C6-C7 -178°; C4-C6-C7-C8 -179°; C6-C7-C8-O9 0°; C7-C8-S10-C11 -122° | 12.06 |